Conformers of CC[C@]1([C@H](CO)[N+](=O)[O-])CC[C@@]([C@@H](O)CN)(P(C)C)C1 (calculated, gas phase, atoms numbered as in the SMILES, hydrogens last, ±0.4 kJ/mol)

conformer: shape, relative energy (kJ/mol)
1: C1-C2-C3-C4 -54°; C2-C3-C4-C5 -58°; C3-C4-C5-O6 -177°; C4-C5-O6-H29 78°; C3-C4-N7-O8 -89°; hydrogen bond O14-H···N16 2.16 Å, 0.00
2: C1-C2-C3-C4 59°; C2-C3-C4-C5 -175°; C3-C4-C5-O6 -179°; C4-C5-O6-H29 79°; C3-C4-N7-O8 93°, 9.14
3: C1-C2-C3-C4 57°; C2-C3-C4-C5 173°; C3-C4-C5-O6 178°; C4-C5-O6-H29 -64°; C3-C4-N7-O8 -112°; hydrogen bond O14-H···N16 2.00 Å, 11.20
4: C1-C2-C3-C4 70°; C2-C3-C4-C5 35°; C3-C4-C5-O6 172°; C4-C5-O6-H29 -65°; C3-C4-N7-O8 -95°; hydrogen bond O14-H···N16 2.05 Å, 18.19
5: C1-C2-C3-C4 -64°; C2-C3-C4-C5 61°; C3-C4-C5-O6 166°; C4-C5-O6-H29 -65°; C3-C4-N7-O8 76°; hydrogen bond O14-H···N16 2.05 Å, 19.42